**Bond lengths and angles, computed (isolated molecules, atoms numbered as in the SMILES, hydrogens last)**

**CP(C)C1=CCC[C@@H]1P(C)C**

bond    length (Å)
C1-P2   1.839
P2-C3   1.837
P2-C4   1.814
C4=C5   1.341
C5-C6   1.503
C6-C7   1.539
C7-C8   1.547
C8-P9   1.861
P9-C10  1.838
P9-C11  1.836
C8-C4   1.517

angle      value (degrees)
C1-P2-C3   99.6
C1-P2-C4   99.7
C3-P2-C4   100.0
P2-C4-C5   126.6
P2-C4-C8   121.9
C5-C4-C8   111.0
C4-C5-C6   112.9
C5-C6-C7   103.3
C6-C7-C8   106.2
C7-C8-P9   118.6
C7-C8-C4   103.5
P9-C8-C4   110.1
C8-P9-C10  100.2
C8-P9-C11  100.5

**CP(C)[C@@H]1CCC=C1C=O**

bond    length (Å)
C1-P2   1.834
P2-C3   1.839
P2-C4   1.864
C4-C5   1.546
C5-C6   1.540
C6-C7   1.501
C7=C8   1.344
C8-C9   1.462
C9=O10  1.213
C8-C4   1.506

angle      value (degrees)
C1-P2-C3   98.4
C1-P2-C4   101.8
C3-P2-C4   98.1
P2-C4-C5   109.0
P2-C4-C8   111.8
C5-C4-C8   101.5
C4-C5-C6   104.8
C5-C6-C7   102.3
C6-C7-C8   111.3
C7-C8-C9   122.7
C7-C8-C4   111.6
C9-C8-C4   125.6
C8-C9-O10  124.5

**CP(C)[C@@H]1CCC=C1F**

bond   length (Å)
C1-P2  1.836
P2-C3  1.837
P2-C4  1.866
C4-C5  1.548
C5-C6  1.548
C6-C7  1.503
C7=C8  1.329
C8-F9  1.340
C8-C4  1.490

angle     value (degrees)
C1-P2-C3  99.3
C1-P2-C4  101.9
C3-P2-C4  101.0
P2-C4-C5  111.1
P2-C4-C8  116.7
C5-C4-C8  100.8
C4-C5-C6  106.3
C5-C6-C7  103.6
C6-C7-C8  109.5
C7-C8-F9  124.9
C7-C8-C4  115.6
F9-C8-C4  119.4

**CP(C)[C@@H]1CCC=C1c1ccc(F)cc1**

bond     length (Å)
C1-P2    1.837
P2-C3    1.840
P2-C4    1.863
C4-C5    1.542
C5-C6    1.537
C6-C7    1.502
C7=C8    1.341
C8-C9    1.471
C9:C10   1.398
C10:C11  1.389
C11:C12  1.382
C12-F13  1.343
C12:C14  1.383
C14:C15  1.389
C8-C4    1.515
C15:C9   1.398

angle      value (degrees)
C1-P2-C3   97.9
C1-P2-C4   101.5
C3-P2-C4   98.6
P2-C4-C5   109.5
P2-C4-C8   111.1
C5-C4-C8   102.3
C4-C5-C6   104.8
C5-C6-C7   102.3
C6-C7-C8   112.1
C7-C8-C9   125.8
C7-C8-C4   110.6
C9-C8-C4   123.5
C8-C9-C10  120.9
C8-C9-C15  120.9